A distorted molecule, computed positions (Å) and forces (eV/Å, ±0.009). Atoms in the order of the SMILES, hydrogens last

## C=C[C@H](C#N)OC/C=C/CC(C)=O

Energy above the relaxed shape: 0.935 eV

26
positions, forces
C -1.461 -0.243 -2.154 2.382 -1.964 0.540
C -1.597 1.037 -1.950 -2.653 0.310 -0.820
C -0.619 1.937 -1.424 2.583 1.809 0.944
C 0.729 1.298 -1.200 -4.888 1.901 -0.780
N 1.754 0.868 -1.067 4.419 -1.848 0.581
O -1.009 2.648 -0.249 0.094 0.445 -0.983
C -1.498 1.871 0.807 -1.415 -0.659 0.430
C -0.441 1.029 1.408 -0.767 -2.983 -0.853
C -0.472 -0.340 1.325 -0.553 3.273 0.983
C 0.591 -1.207 1.759 3.713 1.616 -0.515
C 1.118 -1.965 0.563 -1.461 -3.513 -2.321
C 2.639 -2.246 0.473 -1.455 -0.582 1.616
O 0.305 -2.506 -0.264 2.599 2.058 2.478
H -2.204 -0.865 -2.555 -1.133 -0.420 -0.514
H -0.530 -0.813 -1.900 -0.790 0.784 -0.180
H -2.573 1.487 -2.209 0.636 -0.017 0.203
H -0.391 2.763 -2.126 -0.289 -0.425 0.167
H -1.826 2.606 1.544 -0.219 -0.003 -0.118
H -2.396 1.255 0.475 1.048 0.619 0.477
H 0.426 1.524 1.741 0.956 0.510 0.526
H -1.321 -0.817 0.945 -1.254 -0.505 -0.708
H 0.385 -1.904 2.526 -0.520 -0.828 0.820
H 1.478 -0.562 2.123 -1.302 -0.940 -0.281
H 3.031 -2.612 1.475 -0.492 0.747 -1.057
H 3.057 -1.308 0.203 0.832 0.723 -0.164
H 2.847 -3.015 -0.246 -0.067 -0.106 -0.471